**Conformers, computed (isolated molecules, atoms numbered as in the SMILES, hydrogens last, ±0.004 eV)**

**O/N=C\COc1ccccn1**

conformer: shape | energy above the lowest (eV)
- 1: H12-O1-N2-C3 180°; N2-C3-C4-O5 -180°; C3-C4-O5-C6 179°; C4-O5-C6-C7 -180° | 0.000
- 2: H12-O1-N2-C3 180°; N2-C3-C4-O5 -173°; C3-C4-O5-C6 -75°; C4-O5-C6-C7 -178° | 0.004
- 3: H12-O1-N2-C3 -179°; N2-C3-C4-O5 -94°; C3-C4-O5-C6 -74°; C4-O5-C6-C7 -179° | 0.071

19
O/N=C\COc1ccccn1 conformer 1, 0.000 eV
O 1.95 -1.37 -3.36
N 2.99 -0.81 -2.59
C 2.52 -0.35 -1.50
C 1.09 -0.40 -1.10
O 1.01 0.23 0.18
C -0.22 0.32 0.72
C -0.30 0.94 1.98
C -1.54 1.05 2.56
C -2.66 0.54 1.88
C -2.46 -0.06 0.65
N -1.25 -0.17 0.07
H 2.42 -1.68 -4.14
H 3.25 0.11 -0.84
H 0.73 -1.42 -1.05
H 0.46 0.12 -1.83
H 0.60 1.31 2.45
H -1.65 1.51 3.52
H -3.65 0.60 2.30
H -3.29 -0.46 0.09

19
O/N=C\COc1ccccn1 conformer 2, 0.004 eV
O 2.31 -3.33 0.03
N 2.29 -2.37 1.06
C 1.80 -1.27 0.62
C 1.34 -1.04 -0.78
O 1.00 0.32 -1.00
C -0.17 0.74 -0.47
C -0.52 2.08 -0.72
C -1.71 2.54 -0.19
C -2.50 1.66 0.56
C -2.06 0.37 0.74
N -0.90 -0.10 0.23
H 2.69 -4.09 0.46
H 1.74 -0.47 1.34
H 0.50 -1.70 -1.02
H 2.15 -1.25 -1.48
H 0.14 2.70 -1.31
H -2.01 3.56 -0.36
H -3.44 1.99 0.99
H -2.64 -0.34 1.31

19
O/N=C\COc1ccccn1 conformer 3, 0.071 eV
O 0.34 3.57 -1.62
N 1.42 2.69 -1.49
C 1.05 1.46 -1.49
C -0.36 0.97 -1.63
O -0.98 0.75 -0.36
C -0.58 -0.34 0.33
C -1.21 -0.55 1.57
C -0.83 -1.66 2.29
C 0.14 -2.52 1.77
C 0.69 -2.21 0.54
N 0.34 -1.13 -0.18
H 0.78 4.42 -1.61
H 1.85 0.75 -1.37
H -0.37 0.05 -2.20
H -0.98 1.72 -2.11
H -1.95 0.14 1.91
H -1.29 -1.87 3.25
H 0.47 -3.40 2.31
H 1.45 -2.84 0.10

**O/N=C/COc1ncncn1**

- 1: H12-O1-N2-C3 -179°; N2-C3-C4-O5 -115°; C3-C4-O5-C6 -79°; C4-O5-C6-N7 2° | 0.000
- 2: H12-O1-N2-C3 -179°; N2-C3-C4-O5 -124°; C3-C4-O5-C6 -177°; C4-O5-C6-N7 0° | 0.005
- 3: H12-O1-N2-C3 -178°; N2-C3-C4-O5 -134°; C3-C4-O5-C6 81°; C4-O5-C6-N7 -177° | 0.040

17
O/N=C/COc1ncncn1 conformer 1, 0.000 eV
O -2.95 -2.05 1.70
N -1.79 -2.41 1.01
C -1.31 -1.40 0.39
C -0.08 -1.62 -0.41
O 1.04 -0.89 0.12
C 1.11 0.41 -0.15
N 0.14 0.99 -0.85
C 0.33 2.29 -1.07
N 1.36 3.01 -0.65
C 2.26 2.31 0.05
N 2.20 1.02 0.33
H -3.21 -2.88 2.12
H -1.78 -0.42 0.44
H -0.23 -1.33 -1.45
H 0.22 -2.66 -0.35
H -0.43 2.80 -1.64
H 3.12 2.85 0.42

17
O/N=C/COc1ncncn1 conformer 2, 0.005 eV
O -0.14 0.20 -4.58
N 0.49 0.27 -3.33
C -0.36 0.47 -2.41
C 0.14 0.61 -1.02
O -0.54 -0.38 -0.24
C -0.27 -0.40 1.06
N 0.59 0.48 1.56
C 0.78 0.36 2.88
N 0.21 -0.53 3.68
C -0.63 -1.35 3.04
N -0.92 -1.34 1.75
H 0.59 0.03 -5.17
H -1.43 0.55 -2.61
H -0.08 1.60 -0.61
H 1.22 0.45 -0.99
H 1.48 1.06 3.33
H -1.13 -2.10 3.64

17
O/N=C/COc1ncncn1 conformer 3, 0.040 eV
O -3.65 -0.42 -0.43
N -2.47 -1.05 -0.03
C -1.59 -0.99 -0.95
C -0.27 -1.65 -0.72
O 0.80 -0.78 -1.11
C 1.18 0.16 -0.25
N 2.14 0.97 -0.71
C 2.51 1.90 0.16
N 2.03 2.07 1.39
C 1.09 1.19 1.73
N 0.62 0.21 0.96
H -4.21 -0.51 0.34
H -1.79 -0.49 -1.89
H -0.16 -2.51 -1.37
H -0.18 -1.95 0.32
H 3.28 2.58 -0.17
H 0.66 1.28 2.71

**O/N=C\COc1ncncn1**

- 1: H12-O1-N2-C3 -180°; N2-C3-C4-O5 180°; C3-C4-O5-C6 180°; C4-O5-C6-N7 180° | 0.000
- 2: H12-O1-N2-C3 -180°; N2-C3-C4-O5 176°; C3-C4-O5-C6 75°; C4-O5-C6-N7 -1° | 0.014

17
O/N=C\COc1ncncn1 conformer 1, 0.000 eV
O 2.51 1.53 -2.32
N 2.86 0.17 -2.31
C 2.07 -0.47 -1.55
C 0.95 0.14 -0.79
O 0.32 -0.93 -0.07
C -0.72 -0.61 0.69
N -1.26 -1.64 1.34
C -2.30 -1.30 2.09
N -2.80 -0.08 2.25
C -2.16 0.85 1.55
N -1.11 0.66 0.75
H 3.16 1.91 -2.91
H 2.25 -1.54 -1.47
H 1.31 0.91 -0.10
H 0.23 0.62 -1.46
H -2.78 -2.11 2.64
H -2.52 1.87 1.64

17
O/N=C\COc1ncncn1 conformer 2, 0.014 eV
O -0.69 -3.36 1.30
N 0.52 -2.68 1.49
C 0.36 -1.43 1.32
C -0.95 -0.80 0.98
O -0.84 0.63 0.94
C -0.23 1.16 -0.11
N 0.25 0.37 -1.06
C 0.83 1.02 -2.07
N 0.96 2.34 -2.18
C 0.43 3.01 -1.16
N -0.17 2.50 -0.10
H -0.45 -4.27 1.45
H 1.24 -0.82 1.45
H -1.68 -1.00 1.76
H -1.32 -1.18 0.03
H 1.25 0.41 -2.86
H 0.50 4.09 -1.19